# Tautomers, computed (gas phase, 298.15 K, machine-learned potential, ±3 kJ/mol)

| tautomer A | tautomer B | ΔH (A to B) (kJ/mol) | ΔG (A to B) (kJ/mol) | B at equilibrium (%) |
| --- | --- | --- | --- | --- |
| O=C(CC(O)=Cc1ccc([N+](=O)[O-])cc1)B(O)O | O=C(C=C(O)B(O)O)Cc1ccc([N+](=O)[O-])cc1 | -49.1 | -48.1 | >99 |
| O=C(CC(=O)B(O)O)Cc1ccc([N+](=O)[O-])cc1 | O=C(C=C(O)B(O)O)Cc1ccc([N+](=O)[O-])cc1 | -27.6 | -28.7 | >99 |
| O=C(C=C(O)Cc1ccc([N+](=O)[O-])cc1)B(O)O | O=C(C=C(O)B(O)O)Cc1ccc([N+](=O)[O-])cc1 | -11.1 | -11.8 | >99 |
| O=[N+]([O-])c1ccc(C=C(O)C=C(O)B(O)O)cc1 | O=C(C=C(O)B(O)O)Cc1ccc([N+](=O)[O-])cc1 | -44.6 | -43.3 | >99 |
| CSc1cccc(C(O)=CBr)c1 | CSc1cccc(C(=O)CBr)c1 | -32.3 | -32.3 | >99 |